**Calculated conformers (gas phase, atoms numbered as in the SMILES, hydrogens last, machine-learned potential, ±0.1 kcal/mol)**

CC(C)(C)c1nc(CN)c(NC(=O)CCl)s1:

| conformer | shape | relative energy (kcal/mol) |
| --- | --- | --- |
| 1 | C1-C2-C5-N6 -58°; N6-C7-C8-N9 146°; C7-C8-N9-H28 -72°; C7-C10-N11-C12 -176°; C10-N11-C12-O13 1°; hydrogen bond N11-H···N9 2.06 Å | 0.00 |
| 2 | C1-C2-C5-N6 -45°; N6-C7-C8-N9 145°; C7-C8-N9-H28 172°; C7-C10-N11-C12 -175°; C10-N11-C12-O13 1°; hydrogen bond N11-H···N9 2.06 Å | 0.04 |
| 3 | C1-C2-C5-N6 79°; N6-C7-C8-N9 -147°; C7-C8-N9-H28 72°; C7-C10-N11-C12 176°; C10-N11-C12-O13 -2°; hydrogen bond N11-H···N9 2.06 Å | 0.07 |
| 4 | C1-C2-C5-N6 140°; N6-C7-C8-N9 147°; C7-C8-N9-H28 -72°; C7-C10-N11-C12 -176°; C10-N11-C12-O13 2°; hydrogen bond N11-H···N9 2.06 Å | 0.27 |
| 5 | C1-C2-C5-N6 -9°; N6-C7-C8-N9 60°; C7-C8-N9-H28 58°; C7-C10-N11-C12 -180°; C10-N11-C12-O13 -1° | 4.03 |

CC(C)(C)c1nc(CN2CNc3cnccc3C2)n[nH]1:

| conformer | shape | relative energy (kcal/mol) |
| --- | --- | --- |
| 1 | C1-C2-C5-N6 -26°; N6-C7-C8-N9 87°; C7-C8-N9-C10 -75° | 0.00 |
| 2 | C1-C2-C5-N6 54°; N6-C7-C8-N9 -88°; C7-C8-N9-C10 -74° | 0.70 |
| 3 | C1-C2-C5-N6 64°; N6-C7-C8-N9 -81°; C7-C8-N9-C10 52° | 2.33 |
| 4 | C1-C2-C5-N6 3°; N6-C7-C8-N9 69°; C7-C8-N9-C10 72° | 3.30 |

CC(C)(C)c1nc(/N=N/c2nnon2)n[nH]1:

| conformer | shape | relative energy (kcal/mol) |
| --- | --- | --- |
| 1 | C1-C2-C5-N6 177°; N6-C7-N8-N9 -5°; N8-N9-C10-N11 -8° | 0.00 |
| 2 | C1-C2-C5-N6 117°; N6-C7-N8-N9 -3°; N8-N9-C10-N11 154° | 1.82 |
| 3 | C1-C2-C5-N6 0°; N6-C7-N8-N9 -179°; N8-N9-C10-N11 0° | 2.24 |
| 4 | C1-C2-C5-N6 116°; N6-C7-N8-N9 165°; N8-N9-C10-N11 154° | 3.36 |